# Geometry (computed, isolated molecules, Å, at the energy minimum)

## NC[C@H]1CC[C@H](c2ccccc2)CC1, C13H19N

33
NC[C@H]1CC[C@H](c2ccccc2)CC1 C13H19N
C -1.696 -0.320 1.115
H 3.150 2.310 -2.539
H -0.030 -1.706 -0.603
C -3.403 -0.360 2.838
C -2.619 -0.880 0.228
H 3.903 -0.438 -1.909
C -0.291 0.005 0.677
H -0.802 0.659 -1.309
C 3.387 0.485 -1.640
H 1.144 2.119 -1.664
H 1.682 1.865 -0.006
H -2.326 -1.089 -0.793
N 3.452 1.380 -2.795
H -5.319 -1.142 2.264
H 3.891 0.887 -0.750
C -2.108 -0.067 2.422
C -3.914 -1.174 0.637
C 1.950 0.152 -1.271
C 1.166 1.392 -0.850
H 1.470 -0.268 -2.162
H 0.482 -1.974 1.055
H -3.701 -0.154 3.857
C -4.312 -0.915 1.946
C -0.263 1.050 -0.441
H 4.407 1.470 -3.114
H -0.794 1.947 -0.118
C 1.911 -0.892 -0.158
H -1.405 0.367 3.122
C 0.484 -1.242 0.245
H 0.230 0.432 1.541
H 2.445 -0.501 0.715
H -4.614 -1.607 -0.064
H 2.444 -1.792 -0.476

Rotational constants (GHz): 2.232, 0.284, 0.281

## aminomethylcyclohexane, NCC1CCCCC1, C7H15N

23
NCC1CCCCC1 C7H15N
H -0.110 1.196 1.522
H 1.977 -0.992 1.121
H 3.181 0.672 -0.255
H 1.630 0.753 -2.211
C 0.175 0.147 1.382
H 1.627 -0.829 -1.453
H -2.371 0.746 0.512
N -2.971 -0.913 -0.573
C -0.594 -0.412 0.187
H -0.340 -1.475 0.086
H -2.730 -1.887 -0.708
H -0.119 -0.382 2.292
C -0.162 0.302 -1.090
H -2.334 -0.766 1.392
H 1.895 1.839 -0.005
H -0.681 -0.118 -1.954
H 2.205 0.486 2.039
C 2.105 0.770 -0.102
C -2.099 -0.309 0.428
C 1.346 0.218 -1.303
C 1.684 0.061 1.180
H -2.853 -0.460 -1.468
H -0.460 1.355 -1.018

Rotational constants (GHz): 3.898, 1.306, 1.057

## Nc1ccc([C@H]2CC[C@@H](C=O)CC2)cc1, C13H17NO

32
Nc1ccc([C@H]2CC[C@@H](C=O)CC2)cc1 C13H17NO
H 4.383 -0.383 -0.511
C -1.115 0.112 -0.165
H 1.436 -0.017 -1.203
C 0.772 -0.304 1.459
C 2.062 0.253 2.054
H -2.277 1.822 0.395
C -1.177 -1.130 -0.799
C -3.484 0.387 -0.630
H -5.552 -0.930 -1.445
C 3.703 -0.610 0.334
N -4.716 -1.310 -1.857
C 3.085 0.605 0.979
C -3.534 -0.855 -1.260
H 0.978 -1.272 1.000
H -4.776 -2.312 -1.928
H 3.932 1.134 1.433
H -0.051 1.592 0.903
C -2.362 -1.609 -1.339
H 3.222 1.688 -0.891
H 1.836 1.159 2.622
H 0.785 1.595 -1.428
H -2.380 -2.574 -1.830
C 1.209 0.920 -0.684
H -4.381 0.989 -0.562
H 2.493 -0.469 2.747
H 0.042 -0.478 2.251
O 3.518 -1.754 0.672
H -0.287 -1.742 -0.875
C 0.175 0.638 0.410
C -2.291 0.855 -0.093
H 2.265 2.486 0.344
C 2.487 1.513 -0.101

Rotational constants (GHz): 1.556, 0.282, 0.265

## Nc1ccc([C@H]2CC[C@H](C=O)CC2)cc1, C13H17NO

32
Nc1ccc([C@H]2CC[C@H](C=O)CC2)cc1 C13H17NO
H -2.934 -2.903 -0.438
H -4.501 -3.416 1.326
H 1.250 -1.019 -1.041
C 3.352 2.403 -2.087
C 0.983 2.305 -1.232
H 3.526 -0.036 -0.956
H -0.486 0.796 -1.683
H -1.003 1.942 -0.460
C 0.306 0.395 0.279
H -0.755 0.137 2.771
C -0.805 -0.518 0.732
C 2.668 0.540 -0.602
C -2.875 -2.235 1.602
H -4.346 -2.825 2.867
H -2.548 -1.358 3.534
N -3.856 -3.130 2.043
H 1.270 2.938 -0.388
H 0.657 2.979 -2.025
H 4.262 1.864 -2.413
C -2.459 -2.234 0.269
H -1.147 -1.413 -1.194
C -1.443 -1.389 -0.153
C -0.145 1.368 -0.814
C 2.203 1.519 -1.685
H 3.001 1.112 0.269
C -2.244 -1.370 2.495
H 1.950 0.926 -2.575
C 1.534 -0.391 -0.190
O 3.340 3.610 -2.057
H 1.863 -1.063 0.603
C -1.228 -0.528 2.059
H 0.611 0.994 1.145

Rotational constants (GHz): 2.305, 0.228, 0.227